Calculated deprotonation enthalpies (isolated molecules, 298.15 K, ±0.02 eV)

NC(CC=O)CC(F)(F)F

ion formed: atom | deprotonation enthalpy (eV)
- NC([CH-]C=O)CC(F)(F)F: C | 15.335
- [NH-]C(CC=O)CC(F)(F)F: N | 16.370

C=Cc1cc(F)[nH]n1

- C=Cc1cc(F)[n-]n1: N | 14.742